**Reaction enthalpies from bond strengths, calculated (gas phase, 298.15 K, bond dissociation enthalpies in kJ/mol, ±2 kJ/mol)**

Cc1ccc(S(C)(=O)=O)nc1 + C (methane) → CCc1ccc(S(C)(=O)=O)nc1 + [H][H] (hydrogen); broken C-H in Cc1ccc(S(C)(=O)=O)nc1 377, C-H in C (methane) 438; formed C-C in CCc1ccc(S(C)(=O)=O)nc1 326, H-H in [H][H] (hydrogen) 435; ΔH 815 - 761 = 54 kJ/mol

Cc1ccc(S)nc1 + C (methane) → CSc1ccc(C)cn1 + [H][H] (hydrogen); broken S-H in Cc1ccc(S)nc1 357, C-H in C (methane) 438; formed S-C in CSc1ccc(C)cn1 305, H-H in [H][H] (hydrogen) 435; ΔH 795 - 740 = 55 kJ/mol

Clc1ccc(Br)cn1 + OO (hydrogen peroxide) → O (water) + Oc1nc(Cl)ccc1Br; broken H-C in Clc1ccc(Br)cn1 458, O-O in OO (hydrogen peroxide) 210; formed H-O in O (water) 496, C-O in Oc1nc(Cl)ccc1Br 483; ΔH 668 - 979 = -311 kJ/mol

Clc1ccc(Cc2ccccc2)cn1 + OO (hydrogen peroxide) → Oc1ccc(Cl)nc1 + OCc1ccccc1 (benzyl alcohol); broken C-C in Clc1ccc(Cc2ccccc2)cn1 387, O-O in OO (hydrogen peroxide) 210; formed C-O in Oc1ccc(Cl)nc1 467, C-O in OCc1ccccc1 (benzyl alcohol) 340; ΔH 597 - 807 = -210 kJ/mol